## Geometry (computed, gas phase, Å, at the energy minimum)

26
C7H14ClNO2S
H -0.0547 -0.4542 2.2606
H -1.8622 -0.4028 0.8274
C 1.9870 -0.1761 -0.4175
H -3.1380 -1.3851 -0.8165
H 1.0138 2.0624 0.9322
N -2.5316 -1.4630 -1.6187
O -1.0588 -0.3037 -3.2026
H -1.9229 -2.2690 -1.5832
H 2.7597 -0.8982 -0.6840
C -0.2365 0.5395 1.8493
C 1.1193 1.1967 1.5933
S -1.7602 -0.0722 -1.9813
H 1.4944 1.5849 2.5411
H 3.1530 0.6626 1.1382
H -0.1135 1.1932 -1.0662
H 0.7244 -1.0620 -1.8792
Cl 0.2999 -2.2906 0.0511
C 0.6450 -0.7571 -0.8389
H 2.1422 0.6996 -1.0555
C -1.1767 0.4260 0.6424
H -1.7868 1.3245 0.5614
C 2.1589 0.2229 1.0413
H -0.7712 1.0969 2.6191
H 2.1568 -0.6755 1.6627
O -2.7305 0.9660 -1.8570
C -0.5109 0.2342 -0.7195
SMILES: NS(=O)(=O)[C@H]1CCCCC[C@H]1Cl